## Calculated vibrations (isolated molecules, harmonic)

### CC(=O)OC/C=C\C(=O)CC(=O)O, C8H10O5

Frequencies (harmonic, cm-1): 12, 28, 38, 48, 70, 82, 91, 152, 156, 270, 294, 338, 352, 410, 423, 504, 526, 577, 612, 641, 657, 659, 721, 799, 841, 870, 914, 965, 971, 1003, 1051, 1057, 1074, 1089, 1155, 1163, 1239, 1246, 1274, 1299, 1304, 1375, 1404, 1413, 1450, 1452, 1460, 1481, 1488, 1669, 1745, 1800, 1818, 3063, 3067, 3092, 3129, 3142, 3147, 3173, 3182, 3197, 3768
Zero-point energy: 110.8 kcal/mol
Entropy at 298.15 K (vibrations below 60 cm^-1 counted as 60): 504.3 J/(mol K)
Rotational constants (GHz): 2.702, 0.269, 0.265

### O=C(O)O/N=C\CCOc1ccc(SCCc2ccccn2)nn1, C15H16N4O4S

Frequencies (harmonic, cm-1): 14, 28, 37, 42, 53, 61, 65, 69, 77, 101, 114, 145, 154, 182, 215, 230, 255, 282, 319, 326, 357, 386, 408, 412, 420, 439, 476, 509, 513, 538, 542, 555, 574, 628, 631, 633, 684, 691, 716, 758, 763, 780, 787, 791, 804, 841, 847, 897, 898, 916, 921, 946, 951, 984, 994, 1008, 1018, 1027, 1038, 1045, 1059, 1069, 1089, 1101, 1117, 1140, 1160, 1161, 1176, 1192, 1214, 1224, 1244, 1255, 1275, 1283, 1312, 1319, 1340, 1346, 1347, 1375, 1379, 1403, 1414, 1456, 1459, 1465, 1471, 1478, 1505, 1513, 1586, 1616, 1638, 1640, 1701, 1867, 3040, 3054, 3069, 3077, 3108, 3109, 3133, 3137, 3166, 3172, 3182, 3195, 3202, 3206, 3220, 3816
Zero-point energy: 191.8 kcal/mol
Entropy at 298.15 K (vibrations below 60 cm^-1 counted as 60): 660.4 J/(mol K)
Rotational constants (GHz): 0.357, 0.159, 0.124